Calculated enthalpies of homolysis (isolated molecules, 298.15 K, from a machine-learned potential, ±0.03 eV)

CN(Cc1ccncc1)N=O:

bond: radicals formed; enthalpy of homolysis (eV)
N-N: C[N]Cc1ccncc1 + [N]=O; 1.979
C-N: C[N]N=O + [CH2]c1ccncc1; 2.490
C-N: methyl radical, [CH3] + O=N[N]Cc1ccncc1; 3.036
C-H: CN([CH]c1ccncc1)N=O + hydrogen atom, [H]; 3.673
C-H: [CH2]N(Cc1ccncc1)N=O + hydrogen atom, [H]; 3.923
C-C: [CH2]N(C)N=O + [c]1ccncc1; 3.962
C-H: CN(Cc1c[c]ncc1)N=O + hydrogen atom, [H]; 4.661
C-H: CN(Cc1[c]cncc1)N=O + hydrogen atom, [H]; 4.921

CCC(=O)Nc1cccc(C=O)c1:

C-N: CC[C]=O + [NH]c1cccc(C=O)c1; 3.651
C-C: methyl radical, [CH3] + [CH2]C(=O)Nc1cccc(C=O)c1; 3.755
C-C: ethyl radical, [CH2]C + O=[C]Nc1cccc(C=O)c1; 3.800
C-H: CCC(=O)Nc1cccc([C]=O)c1 + hydrogen atom, [H]; 3.960
C-H: C[CH]C(=O)Nc1cccc(C=O)c1 + hydrogen atom, [H]; 4.030
N-H: CCC(=O)[N]c1cccc(C=O)c1 + hydrogen atom, [H]; 4.229
C-C: CCC(=O)Nc1c[c]ccc1 + formyl radical, [CH]=O; 4.315
C-H: [CH2]CC(=O)Nc1cccc(C=O)c1 + hydrogen atom, [H]; 4.412
C-N: CCC([NH])=O + O=Cc1c[c]ccc1; 4.785
C-H: CCC(=O)Nc1c[c]cc(C=O)c1 + hydrogen atom, [H]; 4.898
C-H: CCC(=O)Nc1[c]ccc(C=O)c1 + hydrogen atom, [H]; 4.914
C-H: CCC(=O)Nc1cc[c]c(C=O)c1 + hydrogen atom, [H]; 4.951
C-H: CCC(=O)Nc1[c]c(C=O)ccc1 + hydrogen atom, [H]; 4.952

O=S(=O)(Nc1ccccc1F)C1CCCC2CCCCC2O1:

N-S: O=[S](=O)C1CCCC2CCCCC2O1 + [NH]c1ccccc1F; 2.477
C-S: O=[S](=O)Nc1ccccc1F + [CH]1CCCC2CCCCC2O1; 3.070
C-H: O=S(=O)(Nc1ccccc1F)[C]1CCCC2CCCCC2O1 + hydrogen atom, [H]; 4.060
N-H: O=S(=O)([N]c1ccccc1F)C1CCCC2CCCCC2O1 + hydrogen atom, [H]; 4.070
C-H: O=S(=O)(Nc1ccccc1F)C1CCC[C]2CCCCC2O1 + hydrogen atom, [H]; 4.144
C-H: O=S(=O)(Nc1ccccc1F)C1C[CH]CC2CCCCC2O1 + hydrogen atom, [H]; 4.172
C-H: O=S(=O)(Nc1ccccc1F)C1CCCC2CCCC[C]2O1 + hydrogen atom, [H]; 4.187
C-H: O=S(=O)(Nc1ccccc1F)C1CC[CH]C2CCCCC2O1 + hydrogen atom, [H]; 4.226
C-H: O=S(=O)(Nc1ccccc1F)C1[CH]CCC2CCCCC2O1 + hydrogen atom, [H]; 4.257
C-H: O=S(=O)(Nc1ccccc1F)C1CCCC2C[CH]CCC2O1 + hydrogen atom, [H]; 4.303
C-H: O=S(=O)(Nc1ccccc1F)C1CCCC2[CH]CCCC2O1 + hydrogen atom, [H]; 4.320
C-H: O=S(=O)(Nc1ccccc1F)C1CCCC2CC[CH]CC2O1 + hydrogen atom, [H]; 4.349
C-H: O=S(=O)(Nc1ccccc1F)C1CCCC2CCC[CH]C2O1 + hydrogen atom, [H]; 4.354
C-N: [NH]S(=O)(=O)C1CCCC2CCCCC2O1 + Fc1[c]cccc1; 4.524
C-H: O=S(=O)(Nc1c[c]ccc1F)C1CCCC2CCCCC2O1 + hydrogen atom, [H]; 4.956
C-H: O=S(=O)(Nc1cc[c]cc1F)C1CCCC2CCCCC2O1 + hydrogen atom, [H]; 4.965
C-H: O=S(=O)(Nc1[c]cccc1F)C1CCCC2CCCCC2O1 + hydrogen atom, [H]; 5.008
C-H: O=S(=O)(Nc1ccc[c]c1F)C1CCCC2CCCCC2O1 + hydrogen atom, [H]; 5.027
C-F: O=S(=O)(Nc1[c]cccc1)C1CCCC2CCCCC2O1 + fluorine atom, [F]; 5.509

C=CC(NC(=O)c1ccccc1)[N+](=O)[O-]:

C-N: C=C[CH]NC(=O)c1ccccc1 + O=[N+][O-]; 1.811
C-N: C=C[CH][N+](=O)[O-] + [NH]C(=O)c1ccccc1; 3.477
C-H: C=C[C](NC(=O)c1ccccc1)[N+](=O)[O-] + hydrogen atom, [H]; 3.558
C-C: vinyl radical, [CH]=C + O=C(N[CH][N+](=O)[O-])c1ccccc1; 3.831
C-N: C=CC([NH])[N+](=O)[O-] + O=[C]c1ccccc1; 4.210
C-C: C=CC(N[C]=O)[N+](=O)[O-] + phenyl radical, [c]1ccccc1; 4.499
N-H: C=CC([N]C(=O)c1ccccc1)[N+](=O)[O-] + hydrogen atom, [H]; 4.777
C-H: C=CC(NC(=O)c1[c]cccc1)[N+](=O)[O-] + hydrogen atom, [H]; 4.816
C-H: C=[C]C(NC(=O)c1ccccc1)[N+](=O)[O-] + hydrogen atom, [H]; 4.824
C-H: [CH]=CC(NC(=O)c1ccccc1)[N+](=O)[O-] + hydrogen atom, [H]; 4.831
C-H: C=CC(NC(=O)c1cc[c]cc1)[N+](=O)[O-] + hydrogen atom, [H]; 4.902
C-H: C=CC(NC(=O)c1c[c]ccc1)[N+](=O)[O-] + hydrogen atom, [H]; 4.906